# Computed conformers of C=Cc1c(/C=N/O)ccc(B(O)O)c1C(=O)O (gas phase, atoms numbered as in the SMILES, hydrogens last, from a machine-learned potential, ±0.4 kJ/mol)

conformer,shape,relative energy (kJ/mol)
1,C1-C2-C3-C4 -119°; C3-C4-C5-N6 -171°; C5-N6-O7-H22 -180°; C9-C10-B11-O12 -22°; C10-B11-O12-H25 177°; hydrogen bond O13-H···O16 1.83 Å,0.0
2,C1-C2-C3-C4 -126°; C3-C4-C5-N6 6°; C5-N6-O7-H22 -179°; C9-C10-B11-O12 154°; C10-B11-O12-H25 -2°,16.1
3,C1-C2-C3-C4 42°; C3-C4-C5-N6 -156°; C5-N6-O7-H22 -179°; C9-C10-B11-O12 -153°; C10-B11-O12-H25 180°,26.8
4,C1-C2-C3-C4 119°; C3-C4-C5-N6 173°; C5-N6-O7-H22 180°; C9-C10-B11-O12 167°; C10-B11-O12-H25 -179°,27.5
5,C1-C2-C3-C4 -123°; C3-C4-C5-N6 0°; C5-N6-O7-H22 -179°; C9-C10-B11-O12 -163°; C10-B11-O12-H25 179°,33.3